Computed geometry (isolated molecules, Å, at the energy minimum)

23
C7H13NOS
O 2.231 2.421 2.438
C -1.579 -0.771 -0.186
H -0.448 3.462 1.976
H -0.896 2.218 0.773
H 0.157 -2.353 -2.229
C -0.077 -0.936 -0.479
H 2.518 -0.969 -0.282
H -1.929 -0.945 0.829
C -0.284 2.440 1.644
C 1.374 0.571 0.777
H -2.704 -1.716 -1.909
C -1.843 -1.851 -1.261
H -0.504 -0.739 -2.587
H -0.480 1.746 2.460
C -0.448 -1.534 -1.846
C 2.171 0.054 -0.356
H 2.795 0.732 -0.922
H 0.359 -1.706 0.172
H 1.197 -0.065 1.641
N 0.730 0.269 -0.488
S 1.448 2.311 1.186
H -1.912 0.207 -0.529
H -1.877 -2.847 -0.825

Structure: C[S@@](=O)[C@@H]1C[N@@]1C1CCC1

23
C7H13NOS
C -0.387 -0.937 -0.381
N -1.003 0.078 0.456
H 0.096 -2.134 1.348
H 2.447 3.605 0.164
H 0.694 3.763 -0.145
H 0.161 -0.502 -1.225
C -1.311 -2.065 -0.869
C 0.468 -1.995 0.334
O 2.360 0.858 1.051
C 1.456 3.259 0.447
H -0.333 1.637 1.786
H -2.106 -2.221 -0.142
C -0.237 1.273 0.769
H 1.297 3.414 1.513
H 1.544 -1.846 0.358
H -2.307 1.770 0.108
H -1.108 1.434 -1.243
S 1.412 1.495 0.109
H 0.472 -3.161 -1.522
C -1.369 1.328 -0.194
H -1.734 -1.988 -1.868
C -0.137 -3.042 -0.628
H -0.374 -4.023 -0.226

Structure: C[S@@](=O)[C@H]1C[N@@]1C1CCC1

34
C11H21NO
H -1.091 -3.078 -2.344
H -0.212 1.087 -1.679
H -1.918 -2.189 -1.059
H -2.286 -1.845 -2.750
C -0.984 0.317 -1.708
H 1.163 -2.390 -1.472
C 0.256 1.170 2.737
H 0.791 -0.923 2.848
C 0.720 3.207 2.226
H -1.738 0.615 -2.438
C 0.770 -1.421 -1.158
H 0.573 3.796 3.130
H -0.554 2.021 0.901
H -0.610 -0.687 -4.222
N -0.000 -2.527 0.943
H -1.464 2.588 2.319
C -1.486 -2.101 -2.055
C -0.393 -1.037 -2.096
H 2.067 1.599 1.601
C 0.400 -1.508 0.296
H 0.955 -0.190 -3.572
H 1.040 3.864 1.421
C -0.486 2.279 1.956
H 2.289 1.986 3.322
H -0.020 1.208 3.792
H -0.880 -0.630 2.379
H 0.604 -1.904 -3.820
H -0.022 -3.333 0.327
C 1.571 1.948 2.505
O 0.519 -0.310 0.898
H -1.456 0.280 -0.727
H 1.567 -0.684 -1.265
C 0.174 -0.950 -3.511
C 0.140 -0.258 2.278

Structure: CC(C)(C)CC(=N)OCC1CCC1